Computed bonds broken and formed (isolated molecules, 298.15 K, bond dissociation enthalpies in kcal/mol, ±0.7 kcal/mol)

OCc1ccc(-c2ccc(C(F)(F)F)cc2)[nH]1 + ammonia (N) → Nc1ccc(CO)[nH]1 + trifluoromethylbenzene (FC(F)(F)c1ccccc1)
Broken: C-C in OCc1ccc(-c2ccc(C(F)(F)F)cc2)[nH]1 126.9, N-H in ammonia (N) 107.2
Formed: C-N in Nc1ccc(CO)[nH]1 108.5, C-H in trifluoromethylbenzene (FC(F)(F)c1ccccc1) 113.1
ΔH = 234.1 - 221.6 = 12.5 kcal/mol